Vibrations (calculated, gas phase, harmonic)

C[C@H](c1ccc2ccncc2c1)[C@H]1CS[C@@H](C#N)C[C@@H]1NN, C17H20N4S

Frequencies (harmonic, cm-1): 19, 28, 42, 62, 87, 110, 121, 140, 163, 170, 181, 188, 226, 236, 257, 274, 287, 336, 344, 354, 379, 395, 414, 453, 474, 482, 503, 510, 518, 550, 573, 589, 657, 677, 684, 696, 717, 758, 793, 799, 810, 819, 841, 863, 868, 894, 904, 910, 946, 954, 967, 977, 984, 992, 1003, 1024, 1036, 1054, 1060, 1080, 1104, 1122, 1154, 1160, 1170, 1174, 1190, 1216, 1226, 1235, 1256, 1273, 1279, 1289, 1298, 1306, 1317, 1336, 1352, 1366, 1368, 1384, 1389, 1398, 1413, 1416, 1428, 1459, 1460, 1480, 1484, 1504, 1508, 1513, 1544, 1613, 1634, 1674, 1679, 2291, 2998, 3030, 3035, 3038, 3056, 3068, 3073, 3100, 3110, 3118, 3127, 3147, 3164, 3170, 3180, 3188, 3197, 3451, 3467, 3583
Zero-point energy: 915.1 kJ/mol
Entropy at 298.15 K (vibrations below 60 cm^-1 counted as 60): 604.6 J/(mol K)
Rotational constants (GHz): 0.473, 0.147, 0.124

C=C[C@H](Br)S/C=C\N(C)C, C7H12BrNS

Frequencies (harmonic, cm-1): 30, 42, 69, 96, 121, 149, 184, 203, 226, 252, 276, 294, 336, 373, 437, 494, 597, 679, 706, 724, 732, 775, 888, 936, 961, 963, 1019, 1089, 1099, 1129, 1142, 1168, 1176, 1244, 1248, 1300, 1315, 1409, 1416, 1456, 1457, 1478, 1491, 1496, 1508, 1530, 1666, 1679, 2997, 3006, 3090, 3100, 3117, 3137, 3146, 3152, 3166, 3175, 3185, 3241
Zero-point energy: 470.0 kJ/mol
Entropy at 298.15 K (vibrations below 60 cm^-1 counted as 60): 477.1 J/(mol K)
Rotational constants (GHz): 1.426, 0.410, 0.375

O=C(c1ncccn1)[C@H]1CNOC1, C8H9N3O2

Frequencies (harmonic, cm-1): 24, 47, 64, 130, 140, 237, 282, 317, 365, 402, 408, 497, 623, 636, 698, 709, 746, 792, 818, 840, 877, 930, 937, 978, 1005, 1009, 1015, 1032, 1054, 1070, 1090, 1107, 1123, 1143, 1216, 1232, 1260, 1289, 1300, 1305, 1334, 1372, 1390, 1452, 1466, 1472, 1488, 1514, 1608, 1617, 1771, 3003, 3084, 3109, 3146, 3148, 3181, 3186, 3222, 3404
Zero-point energy: 452.9 kJ/mol
Entropy at 298.15 K (vibrations below 60 cm^-1 counted as 60): 433.6 J/(mol K)
Rotational constants (GHz): 2.134, 0.478, 0.414

CCO[C@H](COC)[C@@H](O)OC(=O)c1nc([N+](=O)[O-])cs1, C10H14N2O7S

Frequencies (harmonic, cm-1): 19, 29, 34, 48, 54, 61, 82, 87, 99, 107, 124, 150, 175, 215, 220, 238, 248, 254, 261, 282, 325, 351, 366, 393, 446, 464, 491, 502, 531, 564, 601, 623, 696, 709, 758, 779, 808, 827, 828, 845, 874, 893, 919, 949, 970, 999, 1061, 1093, 1101, 1119, 1130, 1157, 1160, 1168, 1180, 1189, 1193, 1236, 1266, 1288, 1312, 1340, 1350, 1360, 1372, 1392, 1406, 1409, 1425, 1449, 1477, 1486, 1491, 1495, 1500, 1504, 1509, 1521, 1537, 1539, 1611, 1756, 2994, 2999, 3000, 3029, 3043, 3050, 3054, 3070, 3119, 3132, 3134, 3143, 3277, 3804
Zero-point energy: 674.3 kJ/mol
Entropy at 298.15 K (vibrations below 60 cm^-1 counted as 60): 637.1 J/(mol K)
Rotational constants (GHz): 0.541, 0.155, 0.126